Vibrations, calculated (isolated molecules, harmonic)

C[S@@](=O)C[C@@H](O)[C@@H](O)CN, C5H13NO3S:

Frequencies (harmonic, cm-1): 50, 73, 128, 158, 193, 207, 215, 242, 268, 306, 351, 360, 402, 407, 430, 550, 617, 687, 696, 711, 753, 855, 869, 927, 955, 974, 988, 1029, 1057, 1080, 1095, 1131, 1159, 1168, 1221, 1261, 1299, 1329, 1333, 1345, 1350, 1399, 1415, 1428, 1457, 1464, 1474, 1491, 1518, 1659, 2970, 3001, 3036, 3044, 3055, 3092, 3125, 3151, 3160, 3507, 3590, 3594, 3637
Zero-point energy: 511.4 kJ/mol
Entropy at 298.15 K (vibrations below 60 cm^-1 counted as 60): 440.8 J/(mol K)
Rotational constants (GHz): 2.172, 0.684, 0.594

C[S@@](=O)C[C@@H](O)[C@H](O)CN, C5H13NO3S:

Frequencies (harmonic, cm-1): 56, 88, 100, 155, 165, 200, 226, 267, 279, 329, 365, 369, 394, 430, 447, 508, 550, 659, 674, 690, 735, 840, 882, 910, 955, 968, 982, 1032, 1062, 1078, 1081, 1102, 1134, 1207, 1208, 1253, 1282, 1313, 1331, 1341, 1357, 1413, 1416, 1438, 1449, 1458, 1463, 1472, 1500, 1672, 3012, 3030, 3049, 3058, 3065, 3098, 3125, 3154, 3162, 3487, 3595, 3667, 3766
Zero-point energy: 511.7 kJ/mol
Entropy at 298.15 K (vibrations below 60 cm^-1 counted as 60): 441.8 J/(mol K)
Rotational constants (GHz): 1.637, 0.828, 0.643

C=Cn1nnc(C(=O)Nc2ccccc2)n1, C10H9N5O:

Frequencies (harmonic, cm-1): 29, 39, 69, 72, 113, 158, 176, 212, 249, 308, 336, 344, 413, 470, 515, 536, 591, 625, 632, 642, 692, 704, 722, 742, 767, 806, 843, 848, 897, 923, 939, 984, 986, 1006, 1016, 1031, 1050, 1052, 1088, 1111, 1174, 1201, 1208, 1228, 1272, 1275, 1321, 1341, 1358, 1384, 1412, 1455, 1477, 1528, 1541, 1598, 1650, 1654, 1699, 1770, 3171, 3180, 3188, 3198, 3211, 3247, 3253, 3284, 3579
Zero-point energy: 494.0 kJ/mol
Entropy at 298.15 K (vibrations below 60 cm^-1 counted as 60): 483.1 J/(mol K)
Rotational constants (GHz): 2.149, 0.217, 0.197

C=CCCOc1cnns1, C6H8N2OS:

Frequencies (harmonic, cm-1): 42, 54, 92, 114, 149, 262, 280, 290, 430, 446, 536, 558, 645, 651, 682, 800, 805, 824, 876, 948, 956, 1009, 1023, 1045, 1102, 1131, 1185, 1244, 1251, 1306, 1320, 1332, 1334, 1342, 1427, 1463, 1497, 1520, 1544, 1697, 3025, 3049, 3075, 3108, 3144, 3152, 3242, 3258
Zero-point energy: 360.5 kJ/mol
Entropy at 298.15 K (vibrations below 60 cm^-1 counted as 60): 418.6 J/(mol K)
Rotational constants (GHz): 4.127, 0.450, 0.415

CNC[C@@H](Oc1cnno1)C(=O)O, C6H9N3O4:

Frequencies (harmonic, cm-1): 38, 67, 84, 88, 124, 161, 202, 210, 265, 293, 342, 365, 412, 447, 538, 620, 674, 684, 719, 766, 776, 796, 828, 878, 905, 967, 983, 985, 1029, 1052, 1094, 1120, 1160, 1175, 1194, 1285, 1301, 1318, 1354, 1368, 1404, 1420, 1452, 1464, 1484, 1490, 1508, 1518, 1532, 1621, 1827, 3018, 3025, 3086, 3101, 3117, 3165, 3198, 3308, 3549
Zero-point energy: 442.3 kJ/mol
Entropy at 298.15 K (vibrations below 60 cm^-1 counted as 60): 460.2 J/(mol K)
Rotational constants (GHz): 1.307, 0.565, 0.441

CS(=O)(=O)CO/C=C\N, C4H9NO3S:

Frequencies (harmonic, cm-1): 49, 96, 102, 170, 196, 223, 272, 310, 323, 383, 416, 459, 517, 556, 648, 694, 706, 749, 801, 918, 944, 964, 979, 1014, 1080, 1133, 1175, 1215, 1247, 1323, 1334, 1354, 1374, 1412, 1457, 1467, 1478, 1675, 1731, 3038, 3064, 3109, 3172, 3182, 3203, 3232, 3527, 3685
Zero-point energy: 371.8 kJ/mol
Entropy at 298.15 K (vibrations below 60 cm^-1 counted as 60): 413.5 J/(mol K)
Rotational constants (GHz): 2.692, 0.930, 0.828